Calculated positions (Å), displacements from the relaxed shape (Å), forces (kJ/mol/Å, ±0.9) and work on the way back, half of force times distance (kJ/mol), a distorted molecule. Atoms in the order of the SMILES, hydrogens last

O=C1[C@H](CCl)CC[C@H]1C1CC1

O1: at (0.431, -0.270, 2.087); moved by (0.000, 0.000, 0.000); force (746.2, -538.5, 1448.5); work (0.0)
C2: at (-0.032, 0.062, 1.193); moved by (0.062, -0.046, 0.123); force (-854.4, 619.3, -1680.0); work (144.1)
C3: at (-1.306, 1.043, 1.018); moved by (0.000, 0.000, 0.000); force (26.6, -25.1, 82.9); work (0.0)
C4: at (-2.379, 0.634, 2.000); moved by (0.000, 0.000, 0.000); force (-5.5, 21.2, -12.5); work (0.0)
Cl5: at (-3.045, -0.982, 1.610); moved by (0.000, 0.000, 0.000); force (-0.4, -5.5, -0.1); work (0.0)
C6: at (-1.677, 1.107, -0.464); moved by (0.000, 0.000, 0.000); force (27.6, -27.4, 32.2); work (0.0)
C7: at (-0.345, 0.863, -1.184); moved by (0.000, 0.000, 0.000); force (12.2, -6.3, 47.9); work (0.0)
C8: at (0.332, -0.228, -0.353); moved by (0.000, 0.000, 0.000); force (50.3, -32.1, 78.8); work (0.0)
C9: at (1.812, -0.383, -0.531); moved by (0.000, 0.000, 0.000); force (-11.4, -1.5, -20.4); work (0.0)
C10: at (2.330, -1.255, -1.642); moved by (0.000, 0.000, 0.000); force (7.8, 2.9, -1.8); work (0.0)
C11: at (2.461, -1.695, -0.210); moved by (0.000, 0.000, 0.000); force (0.2, -0.7, 3.2); work (0.0)
H12: at (-0.934, 2.021, 1.344); moved by (0.000, 0.000, 0.000); force (-1.9, 3.5, 2.1); work (0.0)
H13: at (-3.218, 1.324, 1.996); moved by (0.000, 0.000, 0.000); force (-4.5, -4.7, 6.4); work (0.0)
H14: at (-1.963, 0.558, 3.000); moved by (0.000, 0.000, 0.000); force (-2.3, 1.2, 4.9); work (0.0)
H15: at (-2.374, 0.303, -0.699); moved by (0.000, 0.000, 0.000); force (-0.2, 0.2, -1.2); work (0.0)
H16: at (-2.143, 2.051, -0.738); moved by (0.000, 0.000, 0.000); force (2.2, 1.9, 3.9); work (0.0)
H17: at (-0.471, 0.579, -2.226); moved by (0.000, 0.000, 0.000); force (1.3, -4.8, 2.6); work (0.0)
H18: at (0.269, 1.768, -1.157); moved by (0.000, 0.000, 0.000); force (-1.5, -0.1, -1.7); work (0.0)
H19: at (-0.159, -1.185, -0.574); moved by (0.000, 0.000, 0.000); force (0.8, -0.3, 5.7); work (0.0)
H20: at (2.389, 0.505, -0.306); moved by (0.000, 0.000, 0.000); force (3.9, 1.7, -1.7); work (0.0)
H21: at (1.599, -1.756, -2.259); moved by (0.000, 0.000, 0.000); force (-0.3, 1.5, 1.2); work (0.0)
H22: at (3.223, -0.941, -2.161); moved by (0.000, 0.000, 0.000); force (1.8, -2.9, 0.1); work (0.0)
H23: at (1.819, -2.490, 0.138); moved by (0.000, 0.000, 0.000); force (-0.6, -2.1, -0.7); work (0.0)
H24: at (3.441, -1.676, 0.239); moved by (0.000, 0.000, 0.000); force (2.2, -1.4, -0.3); work (0.0)

Sum of the work: 144.1 kJ/mol. Energy above the relaxed shape: 125.8 kJ/mol